## Computed reaction enthalpies from bond strengths (gas phase, 298.15 K, bond dissociation enthalpies in kJ/mol, from a machine-learned potential, ±2 kJ/mol)

Clc1cnc[nH]1 + F → Fc1nc[nH]c1Cl + [H][H]: ΔH 91.9 kJ/mol
  broken: C-H in Clc1cnc[nH]1 496.9, F-H in F 570.3
  formed: C-F in Fc1nc[nH]c1Cl 539.9, H-H in [H][H] 435.4

FC(F)c1cnc[nH]1 + BrBr → Brc1cnc[nH]1 + FC(F)Br: ΔH 14.3 kJ/mol
  broken: C-C in FC(F)c1cnc[nH]1 475.8, Br-Br in BrBr 192.5
  formed: C-Br in Brc1cnc[nH]1 361.3, C-Br in FC(F)Br 292.7

N#CCc1cnc[nH]1 + S → Sc1cnc[nH]1 + CC#N: ΔH 7.1 kJ/mol
  broken: C-C in N#CCc1cnc[nH]1 429.2, S-H in S 380.5
  formed: C-S in Sc1cnc[nH]1 399.5, C-H in CC#N 403.1

N#Cc1cnc[nH]1 + ClCl → N#Cc1[nH]cnc1Cl + Cl: ΔH -110.4 kJ/mol
  broken: C-H in N#Cc1cnc[nH]1 495.6, Cl-Cl in ClCl 242.0
  formed: C-Cl in N#Cc1[nH]cnc1Cl 416.9, H-Cl in Cl 431.1

OCCc1cnc[nH]1 + OO → OCc1cnc[nH]1 + OCO: ΔH -225.3 kJ/mol
  broken: C-C in OCCc1cnc[nH]1 315.8, O-O in OO 209.5
  formed: C-O in OCc1cnc[nH]1 337.8, C-O in OCO 412.8